# Torsional profiles of C#CCc1cc(=O)cco1, computed (gas phase, the rest relaxed at each angle, atoms numbered as in the SMILES, hydrogens last, machine-learned potential, ±0.1 kcal/mol)

C2-C3-C4-C5 angle (degrees): relative energy (kcal/mol)
- 0: 0.0
- 30: 0.9
- 60: 2.2
- 90: 1.4
- 120: 0.9
- 150: 1.9
- 180: 3.1
- 210: 1.9
- 240: 0.9
- 270: 1.4
- 300: 2.2
- 330: 0.9